Isomers (computed, isolated molecules, 298.15 K)

C8H11NS2 (±0.2 kcal/mol):

| isomer | ΔH relative to the lowest isomer listed (kcal/mol) |
| --- | --- |
| C#C[C@@]12CCN[C@H]1CSCS2 | 3.0 |
| C#C[C@@]12CCN[C@@H]1CSCS2 | 0.0 |

C12H11F3O3 (±0.3 kcal/mol):

| isomer | ΔH relative to the lowest isomer listed (kcal/mol) |
| --- | --- |
| O=C(O)[C@@H](C[C@@H]1CO1)c1ccc(C(F)(F)F)cc1 | 1.0 |
| O=C(O)[C@@H](C[C@H]1CO1)c1ccc(C(F)(F)F)cc1 | 0.0 |

C10H13NO2 (±0.2 kcal/mol):

| isomer | ΔH relative to the lowest isomer listed (kcal/mol) |
| --- | --- |
| COC(=O)[C@@H]1CCC=C[C@@H]1CC#N | 1.4 |
| COC(=O)[C@@H]1CCC=C[C@H]1CC#N | 0.0 |

C8H6BrNO2 (±0.5 kcal/mol):

| isomer | ΔH relative to the lowest isomer listed (kcal/mol) |
| --- | --- |
| O=[N+]([O-])c1ccc(/C=C/Br)cc1 | 73.6 |
| Nc1ccc(C(=O)C(=O)Br)cc1 | 0.9 |
| C=Cc1cc(C(=O)O)cc(Br)n1 | 0.0 |